## Conformers, calculated (isolated molecules, atoms numbered as in the SMILES, hydrogens last, ±0.1 kcal/mol)

### O=C(C[C@H]1C[C@@H](/C=N/O)C1)N[C@@H]1NC[C@@H]2CCNC[C@H]21

conformer,shape,relative energy (kcal/mol)
1,O1-C2-C3-C4 -64°; C2-C3-C4-C5 -173°; C5-C6-C7-N8 -128°; C7-N8-O9-H28 180°; O1-C2-N11-C12 -1°; C14 on C15 equatorial; C12 on C20 equatorial,0.00
2,O1-C2-C3-C4 -59°; C2-C3-C4-C5 -174°; C5-C6-C7-N8 108°; C7-N8-O9-H28 -179°; O1-C2-N11-C12 -1°; C14 on C15 equatorial; C12 on C20 equatorial,0.18
3,O1-C2-C3-C4 21°; C2-C3-C4-C5 69°; C5-C6-C7-N8 108°; C7-N8-O9-H28 -179°; O1-C2-N11-C12 -2°; C14 on C15 equatorial; C12 on C20 equatorial,0.57
4,O1-C2-C3-C4 31°; C2-C3-C4-C5 -175°; C5-C6-C7-N8 -127°; C7-N8-O9-H28 179°; O1-C2-N11-C12 -2°; C14 on C15 equatorial; C12 on C20 equatorial,0.74
5,O1-C2-C3-C4 54°; C2-C3-C4-C5 67°; C5-C6-C7-N8 107°; C7-N8-O9-H28 -180°; O1-C2-N11-C12 -11°; C14 on C15 equatorial; C12 on C20 equatorial,1.03

### O=C(C[C@H]1C[C@@H](/C=N/O)C1)N[C@@H]1NC[C@H]2CCNC[C@@H]21

conformer,shape,relative energy (kcal/mol)
1,O1-C2-C3-C4 -54°; C2-C3-C4-C5 -172°; C5-C6-C7-N8 109°; C7-N8-O9-H28 -180°; O1-C2-N11-C12 -7°; C14 on C15 equatorial; C12 on C20 equatorial,0.00
2,O1-C2-C3-C4 19°; C2-C3-C4-C5 -176°; C5-C6-C7-N8 -4°; C7-N8-O9-H28 180°; O1-C2-N11-C12 -8°; C14 on C15 equatorial; C12 on C20 equatorial,0.86
3,O1-C2-C3-C4 37°; C2-C3-C4-C5 67°; C5-C6-C7-N8 107°; C7-N8-O9-H28 -179°; O1-C2-N11-C12 2°; C14 on C15 equatorial; C12 on C20 equatorial,3.29
4,O1-C2-C3-C4 97°; C2-C3-C4-C5 -166°; C5-C6-C7-N8 109°; C7-N8-O9-H28 180°; O1-C2-N11-C12 -2°; C14 on C15 equatorial; C12 on C20 equatorial,4.47

### O=C(C[C@H]1C[C@@H](/C=N\O)C1)N[C@@H]1NC[C@@H]2CCNC[C@@H]21

conformer,shape,relative energy (kcal/mol)
1,O1-C2-C3-C4 -51°; C2-C3-C4-C5 -176°; C5-C6-C7-N8 -119°; C7-N8-O9-H28 -179°; O1-C2-N11-C12 1°; C14 on C15 axial; C12 on C20 equatorial,0.00
2,O1-C2-C3-C4 30°; C2-C3-C4-C5 -63°; C5-C6-C7-N8 -130°; C7-N8-O9-H28 180°; O1-C2-N11-C12 4°; C14 on C15 axial; C12 on C20 equatorial,1.01
3,O1-C2-C3-C4 91°; C2-C3-C4-C5 71°; C5-C6-C7-N8 54°; C7-N8-O9-H28 180°; O1-C2-N11-C12 -13°; C14 on C15 axial; C12 on C20 equatorial,2.08
4,O1-C2-C3-C4 64°; C2-C3-C4-C5 -173°; C5-C6-C7-N8 -85°; C7-N8-O9-H28 -179°; O1-C2-N11-C12 -10°; C14 on C15 axial; C12 on C20 equatorial,4.20

### O=C(C[C@H]1C[C@H](CC2CCCCC2)C1)c1nc2ccccc2[nH]1

conformer,shape,relative energy (kcal/mol)
1,O1-C2-C3-C4 95°; C2-C3-C4-C5 -168°; C5-C6-C7-C8 62°; C6-C7-C8-C9 -174°; O1-C2-C15-N16 177°; C7 on C8 equatorial,0.00
2,O1-C2-C3-C4 -6°; C2-C3-C4-C5 -171°; C5-C6-C7-C8 -166°; C6-C7-C8-C9 -65°; O1-C2-C15-N16 179°; C7 on C8 equatorial,0.16
3,O1-C2-C3-C4 81°; C2-C3-C4-C5 68°; C5-C6-C7-C8 87°; C6-C7-C8-C9 -56°; O1-C2-C15-N16 179°; C7 on C8 equatorial,0.49
4,O1-C2-C3-C4 8°; C2-C3-C4-C5 73°; C5-C6-C7-C8 80°; C6-C7-C8-C9 -62°; O1-C2-C15-N16 -179°; C7 on C8 equatorial,0.69
5,O1-C2-C3-C4 74°; C2-C3-C4-C5 73°; C5-C6-C7-C8 177°; C6-C7-C8-C9 60°; O1-C2-C15-N16 178°; C7 on C8 equatorial,1.39

### O=C(C[C@@H]1C[C@@H]1/C=C/c1ccccc1)[C@@H]1CN[C@H]2CCN[C@@H]21

conformer,shape,relative energy (kcal/mol)
1,O1-C2-C3-C4 -7°; C2-C3-C4-C5 142°; C5-C6-C7-C8 15°; C7-C8-C9-C10 -177°; O1-C2-C15-C16 17°,0.00
2,O1-C2-C3-C4 4°; C2-C3-C4-C5 145°; C5-C6-C7-C8 164°; C7-C8-C9-C10 32°; O1-C2-C15-C16 0°,0.24
3,O1-C2-C3-C4 43°; C2-C3-C4-C5 137°; C5-C6-C7-C8 14°; C7-C8-C9-C10 8°; O1-C2-C15-C16 84°; hydrogen bond N21-H···O1 2.24 Å,2.81
4,O1-C2-C3-C4 106°; C2-C3-C4-C5 161°; C5-C6-C7-C8 153°; C7-C8-C9-C10 5°; O1-C2-C15-C16 34°,3.77

### O=C(C[C@@H]1C[C@@H]1/C=C/c1ccccc1)[C@H]1CN[C@@H]2CCN[C@@H]12

conformer,shape,relative energy (kcal/mol)
1,O1-C2-C3-C4 -118°; C2-C3-C4-C5 142°; C5-C6-C7-C8 150°; C7-C8-C9-C10 -24°; O1-C2-C15-C16 -40°,0.00
2,O1-C2-C3-C4 11°; C2-C3-C4-C5 148°; C5-C6-C7-C8 18°; C7-C8-C9-C10 13°; O1-C2-C15-C16 -100°; hydrogen bond N21-H···O1 2.23 Å,0.56
3,O1-C2-C3-C4 45°; C2-C3-C4-C5 136°; C5-C6-C7-C8 174°; C7-C8-C9-C10 13°; O1-C2-C15-C16 -18°,0.68
4,O1-C2-C3-C4 15°; C2-C3-C4-C5 137°; C5-C6-C7-C8 4°; C7-C8-C9-C10 15°; O1-C2-C15-C16 -28°,1.02